# Conformers, calculated (gas phase, atoms numbered as in the SMILES, hydrogens last, from a machine-learned potential, ±0.4 kJ/mol)

## Nc1ccc([C@@H](O)COC(F)(F)F)cc1

conformer: shape, ΔE (kJ/mol)
1: H16-N1-C2-C3 -27°; C4-C5-C6-O7 150°; C5-C6-O7-H21 172°; C5-C6-C8-O9 179°; C6-C8-O9-C10 178°, 0.00
2: H16-N1-C2-C3 -26°; C4-C5-C6-O7 152°; C5-C6-O7-H21 173°; C5-C6-C8-O9 -177°; C6-C8-O9-C10 -107°, 2.46
3: H16-N1-C2-C3 157°; C4-C5-C6-O7 136°; C5-C6-O7-H21 -46°; C5-C6-C8-O9 66°; C6-C8-O9-C10 -175°, 4.74
4: H16-N1-C2-C3 26°; C4-C5-C6-O7 142°; C5-C6-O7-H21 -59°; C5-C6-C8-O9 169°; C6-C8-O9-C10 171°, 5.66
5: H16-N1-C2-C3 157°; C4-C5-C6-O7 155°; C5-C6-O7-H21 177°; C5-C6-C8-O9 -175°; C6-C8-O9-C10 -69°, 6.10

## Nc1ccc([C@@H](O)C[SiH3])cc1

1: H12-N1-C2-C3 -27°; C4-C5-C6-O7 -50°; C5-C6-O7-H17 -50°; C5-C6-C8-Si9 57°, 0.00
2: H12-N1-C2-C3 27°; C4-C5-C6-O7 130°; C5-C6-O7-H17 -53°; C5-C6-C8-Si9 -173°, 1.06
3: H12-N1-C2-C3 28°; C4-C5-C6-O7 157°; C5-C6-O7-H17 -57°; C5-C6-C8-Si9 -62°, 4.68
4: H12-N1-C2-C3 -156°; C4-C5-C6-O7 135°; C5-C6-O7-H17 172°; C5-C6-C8-Si9 56°, 5.67
5: H12-N1-C2-C3 29°; C4-C5-C6-O7 169°; C5-C6-O7-H17 176°; C5-C6-C8-Si9 -60°, 9.11

## Nc1ccc(C[C@@H](O)C2CCC2)cc1

1: H15-N1-C2-C3 26°; C4-C5-C6-C7 -99°; C5-C6-C7-O8 58°; C6-C7-O8-H22 -52°; C6-C7-C9-C10 -174°, 0.00
2: H15-N1-C2-C3 -157°; C4-C5-C6-C7 82°; C5-C6-C7-O8 61°; C6-C7-O8-H22 -54°; C6-C7-C9-C10 67°, 0.03
3: H15-N1-C2-C3 27°; C4-C5-C6-C7 83°; C5-C6-C7-O8 58°; C6-C7-O8-H22 -54°; C6-C7-C9-C10 -74°, 3.46
4: H15-N1-C2-C3 26°; C4-C5-C6-C7 86°; C5-C6-C7-O8 -63°; C6-C7-O8-H22 62°; C6-C7-C9-C10 169°, 4.68
5: H15-N1-C2-C3 -156°; C4-C5-C6-C7 103°; C5-C6-C7-O8 177°; C6-C7-O8-H22 -55°; C6-C7-C9-C10 -66°, 5.38

## Nc1ccc(C[C@@H](O)[C@H]2CO2)cc1

1: H14-N1-C2-C3 157°; C4-C5-C6-C7 -75°; C5-C6-C7-O8 172°; C6-C7-O8-H21 76°; C6-C7-C9-C10 -151°; hydrogen bond O8-H···O11 2.23 Å, 0.00
2: H14-N1-C2-C3 156°; C4-C5-C6-C7 100°; C5-C6-C7-O8 175°; C6-C7-O8-H21 177°; C6-C7-C9-C10 101°, 1.08
3: H14-N1-C2-C3 -27°; C4-C5-C6-C7 84°; C5-C6-C7-O8 -62°; C6-C7-O8-H21 76°; C6-C7-C9-C10 -159°, 3.01
4: H14-N1-C2-C3 -27°; C4-C5-C6-C7 -93°; C5-C6-C7-O8 -60°; C6-C7-O8-H21 73°; C6-C7-C9-C10 -157°, 3.56
5: H14-N1-C2-C3 155°; C4-C5-C6-C7 74°; C5-C6-C7-O8 -69°; C6-C7-O8-H21 175°; C6-C7-C9-C10 102°, 5.50

## O=C(O)[C@@H](O)CS

1: O1-C2-O3-H8 177°; O1-C2-C4-O5 -165°; C2-C4-O5-H10 87°; C2-C4-C6-S7 -71°; C4-C6-S7-H13 70°; hydrogen bond O3-H···O5 1.96 Å, 0.00
2: O1-C2-O3-H8 0°; O1-C2-C4-O5 -6°; C2-C4-O5-H10 5°; C2-C4-C6-S7 178°; C4-C6-S7-H13 55°; hydrogen bond O5-H···O1 2.06 Å, 1.45
3: O1-C2-O3-H8 1°; O1-C2-C4-O5 -2°; C2-C4-O5-H10 10°; C2-C4-C6-S7 -56°; C4-C6-S7-H13 85°; hydrogen bond O5-H···O1 2.10 Å, 3.87
4: O1-C2-O3-H8 -180°; O1-C2-C4-O5 175°; C2-C4-O5-H10 162°; C2-C4-C6-S7 -174°; C4-C6-S7-H13 -67°; hydrogen bond O3-H···O5 1.91 Å, 3.93
5: O1-C2-O3-H8 0°; O1-C2-C4-O5 -177°; C2-C4-O5-H10 67°; C2-C4-C6-S7 -68°; C4-C6-S7-H13 77°, 7.23